# Geometry (computed, isolated molecules, Å, at the energy minimum)

21
C10H10O
H 3.5449 -1.7222 -0.7185
H -1.3253 2.7797 -0.8179
H -1.0889 -0.7006 -0.5807
C 2.0307 -0.2135 -0.5950
C 2.1610 -2.1168 0.8763
H 2.6543 -3.0257 1.1894
H 0.9275 2.3259 -0.5128
C -3.4612 1.3322 -0.6212
O -2.0274 -0.4971 -0.6112
H -4.3074 0.6633 -0.6363
H -3.6285 2.3966 -0.6289
C 0.3936 -0.4993 1.1450
C 0.2418 1.4989 -0.3682
C 0.8763 0.2362 0.0575
C 2.6622 -1.3828 -0.1955
C 1.0290 -1.6702 1.5468
H 2.4235 0.3570 -1.4262
H 0.6418 -2.2263 2.3886
C -1.0612 1.7574 -0.5802
C -2.2095 0.8522 -0.5902
H -0.4774 -0.1449 1.6791

Structure: C=C(O)/C=C\c1ccccc1

22
C11H9BrS
H 3.1461 3.3450 -1.8517
C -0.9505 0.6015 -1.9207
C 0.6922 0.5996 -0.1448
C -2.0256 -1.8487 0.6607
C -1.6874 -0.3422 -1.2661
H -2.6090 -0.7085 -1.6985
H 1.6078 0.9513 0.3023
H 3.1590 1.7073 -1.1732
C 0.3331 -0.9227 1.8016
H 2.2869 3.0207 -0.3354
C -1.6039 -2.3468 1.8664
C -1.2688 -0.8662 -0.0154
C -0.4086 -1.8783 2.4467
C -0.0594 -0.3807 0.5499
H -2.1816 -3.1003 2.3817
C 2.5643 2.6087 -1.3030
Br 1.9272 -0.3270 2.6330
S 1.1139 2.2840 -2.3079
H -2.9430 -2.2023 0.2095
H -0.0737 -2.2672 3.3967
H -1.2808 0.9902 -2.8747
C 0.2618 1.0826 -1.3571

Structure: CSc1ccc2cccc(Br)c2c1

12
C4H3F3O2
F 0.2070 2.1670 -0.7707
H -1.1450 0.6369 0.8971
O -1.3616 -2.0881 -0.3377
C 0.9089 -0.2303 0.9853
C -0.5670 -1.3489 0.1306
C -0.2454 0.9297 -1.0075
F 0.6220 0.3411 -1.8355
H 1.8270 0.0308 0.4693
C -0.3870 0.1654 0.2790
F -1.4099 1.0346 -1.6401
O 0.5923 -1.6446 0.7881
H 0.9588 0.0063 2.0421

Structure: O=C1OC[C@H]1C(F)(F)F

22
C9H8N2O2S
O 2.8369 0.4246 3.6478
H 2.7704 0.0455 -0.2899
H 3.7285 0.4865 4.0114
N -1.6723 -0.1198 -0.7675
N 0.3017 -0.1755 -1.8314
C -3.5429 -0.3828 -2.9319
S -1.8274 -0.3933 -3.4740
C 1.7210 0.2026 1.5754
H -3.7292 -1.2206 -2.2687
C 2.9990 0.3087 2.3127
C 0.6045 -0.0332 -0.4908
O 4.0924 0.2960 1.8012
H 0.4715 0.3428 3.3134
H -4.1372 -0.4747 -3.8372
C -0.7097 0.1351 1.5410
C -0.6447 -0.0015 0.1553
C -1.0641 -0.2197 -1.9224
H -3.7663 0.5491 -2.4237
H -1.6642 0.1615 2.0453
H 0.9470 -0.2341 -2.5972
C 1.8035 0.0677 0.1913
C 0.4818 0.2353 2.2399

Structure: CSc1nc2ccc(C(=O)O)cc2[nH]1

18
C7H8N2O
H -1.5309 0.7703 -2.2315
H 2.5265 -1.2095 -0.0889
H -0.9541 -0.3152 3.4198
C -0.0095 0.3036 -0.2048
C -0.7075 -0.1146 2.3852
H -0.3268 1.0096 -3.4359
H -2.0159 1.5803 2.2087
H 1.2834 -2.0408 -0.9881
C 1.5580 -1.6962 0.0065
C -0.9461 1.1444 0.3871
C -1.3024 0.9405 1.7116
H -1.3686 1.9645 -0.1773
O 1.5730 0.4059 -1.9860
N 0.1851 -0.9392 1.8316
C 0.5458 -0.7390 0.5591
N -0.5710 0.9430 -2.4637
H 1.6395 -2.5401 0.6846
C 0.4217 0.5326 -1.6181

Structure: Cc1ncccc1C(N)=O